# Calculated reaction thermochemistry (gas phase, 298.15 K, ±4 kJ/mol)

{"reaction": "CC(=O)C(NC(=O)c1ccccc1)C(N)=O + nitric acid (O[N+](=O)[O-]) -> CC(=O)C(NC(=O)c1ccccc1[N+](=O)[O-])C(N)=O + water (O)", "type": "nitration of the aromatic ring with nitric acid", "reaction_enthalpy_kj_per_mol": -105.6}
{"reaction": "CC(=O)C(NC(=O)c1ccccc1)C(N)=O + chlorine (ClCl) -> NC(=O)C(NC(=O)c1ccccc1)C(=O)CCl + hydrogen chloride (Cl)", "type": "chlorination of a saturated carbon", "reaction_enthalpy_kj_per_mol": -101.5}
{"reaction": "CC(=O)C(NC(=O)c1ccccc1)C(N)=O + methane (C) -> CC(=O)CNC(=O)c1ccccc1 + acetamide (CC(N)=O)", "type": "exchange of groups with methane", "reaction_enthalpy_kj_per_mol": 28.8}
{"reaction": "CC(=O)C(NC(=O)c1ccccc1)C(N)=O + hydroxylamine (NO) -> CC(=NO)C(NC(=O)c1ccccc1)C(N)=O + water (O)", "type": "oxime formation", "reaction_enthalpy_kj_per_mol": -40.1}
{"reaction": "CC(=O)C(NC(=O)c1ccccc1)S(C)(=O)=O + chlorine (ClCl) -> CC(=O)C(NC(=O)c1ccc(Cl)cc1)S(C)(=O)=O + hydrogen chloride (Cl)", "type": "chlorination of the aromatic ring", "reaction_enthalpy_kj_per_mol": -121.3}
{"reaction": "CC(=O)C(NC(=O)c1ccccc1)S(C)(=O)=O + nitric acid (O[N+](=O)[O-]) -> CC(=O)C(NC(=O)c1ccccc1[N+](=O)[O-])S(C)(=O)=O + water (O)", "type": "nitration of the aromatic ring with nitric acid", "reaction_enthalpy_kj_per_mol": -105.7}
{"reaction": "CC(=O)C(NC(=O)c1ccccc1)S(C)(=O)=O + chlorine (ClCl) -> CC(=O)C(NC(=O)c1ccccc1)S(=O)(=O)CCl + hydrogen chloride (Cl)", "type": "chlorination of a saturated carbon", "reaction_enthalpy_kj_per_mol": -91.7}
{"reaction": "CC(=O)C(NC(=O)c1ccccc1)S(C)(=O)=O + methylamine (CN) -> CN=C(C)C(NC(=O)c1ccccc1)S(C)(=O)=O + water (O)", "type": "imine formation with methylamine", "reaction_enthalpy_kj_per_mol": -13.7}
{"reaction": "CC(=O)C(O)NC(=O)c1ccccc1 + hydrogen ([H][H]) -> CC(O)C(O)NC(=O)c1ccccc1", "type": "hydrogenation of the C=O bond", "reaction_enthalpy_kj_per_mol": -64.2}
{"reaction": "CC(=O)C(O)NC(=O)c1ccccc1 + nitric acid (O[N+](=O)[O-]) -> CC(=O)C(O)NC(=O)c1ccc([N+](=O)[O-])cc1 + water (O)", "type": "nitration of the aromatic ring with nitric acid", "reaction_enthalpy_kj_per_mol": -121.3}
{"reaction": "CC(=O)C(O)NC(=O)c1ccccc1 + methane (C) -> CC(O)NC(=O)c1ccccc1 + acetaldehyde (CC=O)", "type": "exchange of groups with methane", "reaction_enthalpy_kj_per_mol": 33.2}
{"reaction": "CC(=O)C(O)NC(=O)c1ccccc1 + chlorine (ClCl) -> CC(=O)C(O)(Cl)NC(=O)c1ccccc1 + hydrogen chloride (Cl)", "type": "chlorination of a saturated carbon", "reaction_enthalpy_kj_per_mol": -136.0}
{"reaction": "CC(=O)NC(Br)NC(=O)c1ccccc1 + water (O) -> CC(=O)NC(N)Br + benzoic acid (O=C(O)c1ccccc1)", "type": "hydrolysis of the C(=O)-N bond", "reaction_enthalpy_kj_per_mol": 10.4}
{"reaction": "CC(=O)NC(Br)NC(=O)c1ccccc1 + chlorine (ClCl) -> CC(=O)NC(Cl)(Br)NC(=O)c1ccccc1 + hydrogen chloride (Cl)", "type": "chlorination of a saturated carbon", "reaction_enthalpy_kj_per_mol": -81.4}
{"reaction": "CC(=O)NC(Br)NC(=O)c1ccccc1 + methane (C) -> CC(=O)NC(Br)NC=O + toluene (Cc1ccccc1)", "type": "exchange of groups with methane", "reaction_enthalpy_kj_per_mol": 40.7}
{"reaction": "CC(=O)NC(Br)NC(=O)c1ccccc1 + chlorine (ClCl) -> O=C(CCl)NC(Br)NC(=O)c1ccccc1 + hydrogen chloride (Cl)", "type": "chlorination of a saturated carbon", "reaction_enthalpy_kj_per_mol": -107.7}
{"reaction": "CC(=O)NC(C#N)NC(=O)c1ccccc1 + chlorine (ClCl) -> CC(=O)NC(C#N)NC(=O)c1ccc(Cl)cc1 + hydrogen chloride (Cl)", "type": "chlorination of the aromatic ring", "reaction_enthalpy_kj_per_mol": -121.6}
{"reaction": "CC(=O)NC(C#N)NC(=O)c1ccccc1 + nitric acid (O[N+](=O)[O-]) -> CC(=O)NC(C#N)NC(=O)c1ccc([N+](=O)[O-])cc1 + water (O)", "type": "nitration of the aromatic ring with nitric acid", "reaction_enthalpy_kj_per_mol": -120.4}
{"reaction": "CC(=O)NC(C#N)NC(=O)c1ccccc1 + methane (C) -> acetonitrile (CC#N) + CC(=O)NCNC(=O)c1ccccc1", "type": "exchange of groups with methane", "reaction_enthalpy_kj_per_mol": -20.8}
{"reaction": "CC(=O)NC(C#N)NC(=O)c1ccccc1 + chlorine (ClCl) -> N#CC(NC(=O)CCl)NC(=O)c1ccccc1 + hydrogen chloride (Cl)", "type": "chlorination of a saturated carbon", "reaction_enthalpy_kj_per_mol": -106.6}
{"reaction": "CC(=O)NC(C)NC(=O)c1ccccc1 + water (O) -> acetic acid (CC(=O)O) + CC(N)NC(=O)c1ccccc1", "type": "hydrolysis of the C(=O)-N bond", "reaction_enthalpy_kj_per_mol": 19.0}
{"reaction": "CC(=O)NC(C)NC(=O)c1ccccc1 + methane (C) -> ethane (CC) + CC(NC=O)NC(=O)c1ccccc1", "type": "exchange of groups with methane", "reaction_enthalpy_kj_per_mol": 37.9}
{"reaction": "CC(=O)NC(C)NC(=O)c1ccccc1 + chlorine (ClCl) -> CC(=O)NC(C)NC(=O)c1cccc(Cl)c1 + hydrogen chloride (Cl)", "type": "chlorination of the aromatic ring", "reaction_enthalpy_kj_per_mol": -121.6}
{"reaction": "CC(=O)NC(C)NC(=O)c1ccccc1 + chlorine (ClCl) -> CC(NC(=O)CCl)NC(=O)c1ccccc1 + hydrogen chloride (Cl)", "type": "chlorination of a saturated carbon", "reaction_enthalpy_kj_per_mol": -110.5}